Electron affinities of radicals (computed, isolated molecules, 298.15 K, ±0.5 kcal/mol)

radical: anion; electron affinity (kcal/mol)
- CS(=O)(=O)OCCC[NH]: CS(=O)(=O)OCCC[NH-]; 38.7
- CS(=O)(=O)OCC[CH]C#N: CS(=O)(=O)OCC[CH-]C#N; 48.2
- [CH2]S(=O)(=O)OCCCN: [CH2-]S(=O)(=O)OCCCN; 54.4
- [CH2]S(=O)(=O)OCCC1CCC1: [CH2-]S(=O)(=O)OCCC1CCC1; 56.7
- [CH2]S(=O)(=O)OCCCC#N: [CH2-]S(=O)(=O)OCCCC#N; 63.2